Reaction energies (calculated, isolated molecules, 298.15 K, ±0.05 eV):

reaction	type	ΔH (eV)	Gibbs energy of reaction (eV)	log10 K
C=CC12CCCCCC1c1ncn(C=O)c1C2 + O[N+](=O)[O-] (nitric acid) -> C=CC12CCCCCC1c1nc([N+](=O)[O-])n(C=O)c1C2 + O (water)	nitration of the aromatic ring with nitric acid	-0.968	-0.903	15.3
C=CC12CCCCCC1c1ncn(C=O)c1C2 + BrBr (bromine) -> O=Cn1cnc2c1CC1(C(Br)CBr)CCCCCC21	addition of bromine to the C=C bond	-1.215	-0.681	11.5
C=CC12CCCCCC1c1ncn(C=O)c1C2 + O (water) -> CC(O)C12CCCCCC1c1ncn(C=O)c1C2	addition of water to the C=C bond	-0.526	-0.014	0.2
C=CC12CCCCCC1c1ncn(C=O)c1C2 + ClCl (chlorine) -> C=CC12CCCCC(Cl)C1c1ncn(C=O)c1C2 + Cl (hydrogen chloride)	chlorination of a saturated carbon	-1.357	-1.314	22.2
C=CC12CCCCCC1c1ncn(C=O)c1C2 + Cl (hydrogen chloride) -> CC(Cl)C12CCCCCC1c1ncn(C=O)c1C2	addition of hydrogen chloride to the C=C bond	-0.627	-0.136	2.3
C=CC12CCCCCC1c1ncn(C=O)c1C2 + [H][H] (hydrogen) -> C=CC12CCCCCC1c1ncn(CO)c1C2	hydrogenation of the C=O bond	-0.342	0.020	-0.3
C=CC12CCCCCC1c1ncn(C=O)c1C2 + O (water) -> O=Cn1cnc2c1CC1(CCO)CCCCCC21	addition of water to the C=C bond	-0.303	0.193	-3.3
C=CC12CCCCCC1c1ncn(C=O)c1C2 + Br (hydrogen bromide) -> O=Cn1cnc2c1CC1(CCBr)CCCCCC21	addition of hydrogen bromide to the C=C bond	-0.753	-0.267	4.5
C=CC12CCCNC1(C(CO)NC(=O)c1ccccc1)CCC2 + O (water) -> O=C(NC(CO)C12CCCC1(CCO)CCCN2)c1ccccc1	addition of water to the C=C bond	-0.053	0.470	-7.9
C=CC12CCCNC1(C(CO)NC(=O)c1ccccc1)CCC2 -> C=CC12CCCNC1(C(=C)NC(=O)c1ccccc1)CCC2 + O (water)	loss of water	0.338	-0.168	2.8
C=CC12CCCNC1(C(CO)NC(=O)c1ccccc1)CCC2 + Br (hydrogen bromide) -> CC(Br)C12CCCNC1(C(CO)NC(=O)c1ccccc1)CCC2	addition of hydrogen bromide to the C=C bond	-0.589	-0.106	1.8
C=CC12CCCNC1(C(CO)NC(=O)c1ccccc1)CCC2 + O[N+](=O)[O-] (nitric acid) -> C=CC12CCCNC1(C(CO)NC(=O)c1ccccc1[N+](=O)[O-])CCC2 + O (water)	nitration of the aromatic ring with nitric acid	-0.988	-0.911	15.4
C=CC12CCCNC1(C(CO)NC(=O)c1ccccc1)CCC2 + C (methane) -> C=CC12CCCNC1(C)CCC2 + O=C(NCCO)c1ccccc1	exchange of groups with methane	0.256	0.068	-1.1
C=CC12CCCNC1(C(CO)NC(=O)c1ccccc1)CCC2 -> C=CC12CCCNC1(C(C=O)NC(=O)c1ccccc1)CCC2 + [H][H] (hydrogen)	loss of hydrogen from the alcohol	0.897	0.478	-8.1
C=CC12CCCNC1(C(CO)NC(=O)c1ccccc1)CCC2 + C (methane) -> C=CC12CCCNC1(CNC(=O)c1ccccc1)CCC2 + CCO (ethanol)	exchange of groups with methane	0.240	0.060	-1.0
C=CC12CCCNC1(C(CO)NC(=O)c1ccccc1)CCC2 + ClCl (chlorine) -> C=CC12CCCC1(C(CO)NC(=O)c1ccccc1)NCC(Cl)C2 + Cl (hydrogen chloride)	chlorination of a saturated carbon	-1.203	-1.212	20.5
C=CC12CNCC(NC)CC1NCN2CN(C)C + [H][H] (hydrogen) -> CCC12CNCC(NC)CC1NCN2CN(C)C	hydrogenation of the C=C bond	-1.124	-0.734	12.4
C=CC12CNCC(NC)CC1NCN2CN(C)C + Cl (hydrogen chloride) -> CNC1CNCC2(CCCl)C(C1)NCN2CN(C)C	addition of hydrogen chloride to the C=C bond	-0.566	-0.099	1.7
C=CC12CNCC(NC)CC1NCN2CN(C)C + ClCl (chlorine) -> C=CC12CNCC(Cl)(NC)CC1NCN2CN(C)C + Cl (hydrogen chloride)	chlorination of a saturated carbon	-1.512	-1.473	24.9
C=CC12CNCC(NC)CC1NCN2CN(C)C + Cl (hydrogen chloride) -> CNC1CNCC2(C(C)Cl)C(C1)NCN2CN(C)C	addition of hydrogen chloride to the C=C bond	-0.568	-0.070	1.2
C=CC12CNCC(NC)CC1NCN2CN(C)C + BrBr (bromine) -> CNC1CNCC2(C(Br)CBr)C(C1)NCN2CN(C)C	addition of bromine to the C=C bond	-1.177	-0.646	10.9
C=CC12CNCC(NC)CC1NCN2CN(C)C + Br (hydrogen bromide) -> CNC1CNCC2(C(C)Br)C(C1)NCN2CN(C)C	addition of hydrogen bromide to the C=C bond	-0.765	-0.268	4.5
C=CC12CNCC(NC)CC1NCN2CN(C)C + C (methane) -> C=C (ethylene) + CNC1CNCC2(C)C(C1)NCN2CN(C)C	exchange of groups with methane	0.152	0.107	-1.8
C=CC12CNCC(NC)CC1NCN2CN(C)C + O (water) -> CNC1CNCC2(C(C)O)C(C1)NCN2CN(C)C	addition of water to the C=C bond	-0.453	0.065	-1.1
C=CC1C(C(=O)O)C1(CC(=O)c1ccccc1)Sc1cnno1 + Br (hydrogen bromide) -> O=C(CC1(Sc2cnno2)C(CCBr)C1C(=O)O)c1ccccc1	addition of hydrogen bromide to the C=C bond	-0.706	-0.188	3.2
C=CC1C(C(=O)O)C1(CC(=O)c1ccccc1)Sc1cnno1 + C=CC=C (1,3-butadiene) -> O=C(CC1(Sc2cnno2)C(C(=O)O)C1C1CC=CCC1)c1ccccc1	Diels-Alder reaction with 1,3-butadiene	-1.688	-1.014	17.1
C=CC1C(C(=O)O)C1(CC(=O)c1ccccc1)Sc1cnno1 + O[N+](=O)[O-] (nitric acid) -> C=CC1C(C(=O)O)C1(CC(=O)c1ccccc1)Sc1onnc1[N+](=O)[O-] + O (water)	nitration of the aromatic ring with nitric acid	-1.031	-0.947	16.0
C=CC1C(C(=O)O)C1(CC(=O)c1ccccc1)Sc1cnno1 + CO (methanol) -> C=CC1C(C(=O)O)C1(CC(O)(OC)c1ccccc1)Sc1cnno1	addition of methanol to the carbonyl group	-0.062	0.521	-8.8
C=CC1C(C(=O)O)C1(CC(=O)c1ccccc1)Sc1cnno1 + C#N (hydrogen cyanide) -> C=CC1C(C(=O)O)C1(CC(O)(C#N)c1ccccc1)Sc1cnno1	addition of hydrogen cyanide to the carbonyl group	-0.199	0.332	-5.6
C=CC1C(C(=O)O)C1(CC(=O)c1ccccc1)Sc1cnno1 + C (methane) -> C=CC1C(C(=O)O)C1(C)Sc1cnno1 + CC(=O)c1ccccc1 (acetophenone)	exchange of groups with methane	0.192	0.037	-0.6
C=CC1C(C(=O)O)C1(CC(=O)c1ccccc1)Sc1cnno1 + ClCl (chlorine) -> C=CC1C(C(=O)O)C1(CC(=O)c1ccc(Cl)cc1)Sc1cnno1 + Cl (hydrogen chloride)	chlorination of the aromatic ring	-1.160	-1.129	19.1
C=CC1C(C(=O)O)C1(CC(=O)c1ccccc1)Sc1cnno1 + BrBr (bromine) -> O=C(CC1(Sc2cnno2)C(C(=O)O)C1C(Br)CBr)c1ccccc1	addition of bromine to the C=C bond	-1.091	-0.555	9.4
C=CC1C(CN)OCOC1(C(=O)O)C(=O)c1nnon1 + Br (hydrogen bromide) -> CC(Br)C1C(CN)OCOC1(C(=O)O)C(=O)c1nnon1	addition of hydrogen bromide to the C=C bond	-0.566	-0.062	1.0
C=CC1C(CN)OCOC1(C(=O)O)C(=O)c1nnon1 + [H][H] (hydrogen) -> CCC1C(CN)OCOC1(C(=O)O)C(=O)c1nnon1	hydrogenation of the C=C bond	-1.194	-0.814	13.8
C=CC1C(CN)OCOC1(C(=O)O)C(=O)c1nnon1 + CO (methanol) -> C=CC1C(CN)OCOC1(C(=O)OC)C(=O)c1nnon1 + O (water)	esterification with methanol	-0.235	-0.194	3.3
C=CC1C(CN)OCOC1(C(=O)O)C(=O)c1nnon1 + Cl (hydrogen chloride) -> CC(Cl)C1C(CN)OCOC1(C(=O)O)C(=O)c1nnon1	addition of hydrogen chloride to the C=C bond	-0.552	-0.037	0.6
C=CC1C(CN)OCOC1(C(=O)O)C(=O)c1nnon1 + CN (methylamine) -> C=CC1C(CN)OCOC1(C(=O)O)C(=NC)c1nnon1 + O (water)	imine formation with methylamine	-0.206	-0.162	2.7
C=CC1C(CN)OCOC1(C(=O)O)C(=O)c1nnon1 + C (methane) -> C=C (ethylene) + CC1C(CN)OCOC1(C(=O)O)C(=O)c1nnon1	exchange of groups with methane	0.247	0.234	-4.0
C=CC1C(CN)OCOC1(C(=O)O)C(=O)c1nnon1 -> C=CC1C(CN)OCOC1C(=O)c1nnon1 + O=C=O (carbon dioxide)	loss of carbon dioxide	-0.423	-0.914	15.5